## Bond dissociation enthalpies (calculated, isolated molecules, 298.15 K, ±3 kJ/mol)

### CS(=O)(=O)C(NC(=O)c1ccccc1)C(=O)O

bond: radicals formed | bond dissociation enthalpy (kJ/mol)
O-H: CS(=O)(=O)C(NC(=O)c1ccccc1)C([O])=O + hydrogen atom, [H] | 477
C-H: CS(=O)(=O)C(NC(=O)c1[c]cccc1)C(=O)O + hydrogen atom, [H] | 474
C-H: CS(=O)(=O)C(NC(=O)c1c[c]ccc1)C(=O)O + hydrogen atom, [H] | 473
C-H: CS(=O)(=O)C(NC(=O)c1cc[c]cc1)C(=O)O + hydrogen atom, [H] | 473
C-O: CS(=O)(=O)C([C]=O)NC(=O)c1ccccc1 + hydroxyl radical, [OH] | 471
N-H: CS(=O)(=O)C([N]C(=O)c1ccccc1)C(=O)O + hydrogen atom, [H] | 463
C-H: [CH2]S(=O)(=O)C(NC(=O)c1ccccc1)C(=O)O + hydrogen atom, [H] | 445
C-C: CS(=O)(=O)C(N[C]=O)C(=O)O + phenyl radical, [c]1ccccc1 | 440
C-N: CS(=O)(=O)C([NH])C(=O)O + O=[C]c1ccccc1 | 413
C-N: CS(=O)(=O)[CH]C(=O)O + [NH]C(=O)c1ccccc1 | 398
C-H: CS(=O)(=O)[C](NC(=O)c1ccccc1)C(=O)O + hydrogen atom, [H] | 375
C-C: CS(=O)(=O)[CH]NC(=O)c1ccccc1 + O=[C]O | 344
C-S: methyl radical, [CH3] + O=C(NC(C(=O)O)[S](=O)=O)c1ccccc1 | 305
C-S: C[S](=O)=O + O=C(O)[CH]NC(=O)c1ccccc1 | 221

### CS(=O)(=O)C(NC(=O)c1ccccc1)C(F)(F)F

C-F: CS(=O)(=O)C(NC(=O)c1ccccc1)[C](F)F + fluorine atom, [F] | 521
C-H: CS(=O)(=O)C(NC(=O)c1c[c]ccc1)C(F)(F)F + hydrogen atom, [H] | 473
C-H: CS(=O)(=O)C(NC(=O)c1cc[c]cc1)C(F)(F)F + hydrogen atom, [H] | 473
C-H: CS(=O)(=O)C(NC(=O)c1[c]cccc1)C(F)(F)F + hydrogen atom, [H] | 470
N-H: CS(=O)(=O)C([N]C(=O)c1ccccc1)C(F)(F)F + hydrogen atom, [H] | 455
C-C: CS(=O)(=O)C(N[C]=O)C(F)(F)F + phenyl radical, [c]1ccccc1 | 438
C-H: [CH2]S(=O)(=O)C(NC(=O)c1ccccc1)C(F)(F)F + hydrogen atom, [H] | 438
C-N: CS(=O)(=O)[CH]C(F)(F)F + [NH]C(=O)c1ccccc1 | 406
C-N: CS(=O)(=O)C([NH])C(F)(F)F + O=[C]c1ccccc1 | 403
C-H: CS(=O)(=O)[C](NC(=O)c1ccccc1)C(F)(F)F + hydrogen atom, [H] | 402
C-C: CS(=O)(=O)[CH]NC(=O)c1ccccc1 + F[C](F)F | 350
C-S: methyl radical, [CH3] + O=C(NC([S](=O)=O)C(F)(F)F)c1ccccc1 | 303
C-S: C[S](=O)=O + O=C(N[CH]C(F)(F)F)c1ccccc1 | 246